# Calculated bond dissociation enthalpy by substituent (gas phase, 298.15 K, ±0.019 eV)

substituent	molecule	product	bond dissociation enthalpy (eV)
cyano	CSC1=CCCC1C#N	CSC1=CCC[C]1C#N + [H]	3.429
4-(trifluoromethyl)phenyl	CSC1=CCCC1c1ccc(C(F)(F)F)cc1	CSC1=CCC[C]1c1ccc(C(F)(F)F)cc1 + [H]	3.450
isopropenyl	C=C(C)C1CCC=C1SC	C=C(C)[C]1CCC=C1SC + [H]	3.514
dimethylphosphino	CSC1=CCCC1P(C)C	CSC1=CCC[C]1P(C)C + [H]	3.610
benzyl	CSC1=CCCC1Cc1ccccc1	CSC1=CCC[C]1Cc1ccccc1 + [H]	3.697
hydroxymethyl	CSC1=CCCC1CO	CSC1=CCC[C]1CO + [H]	3.757
H	CSC1=CCCC1	CSC1=CCC[CH]1 + [H]	3.762

substituent	molecule	product	bond dissociation enthalpy (eV)
chloromethyl	ClCCSCBr	ClCCS[CH]Br + [H]	4.003
isopropyl	CC(C)CSCBr	CC(C)CS[CH]Br + [H]	4.007
ethyl	CCCSCBr	CCCS[CH]Br + [H]	4.008
carboxymethyl	O=C(O)CCSCBr	O=C(O)CCS[CH]Br + [H]	4.008
methyl	CCSCBr	CCS[CH]Br + [H]	4.012
tert-butyl	CC(C)(C)CSCBr	CC(C)(C)CS[CH]Br + [H]	4.014
aminomethyl	NCCSCBr	NCCS[CH]Br + [H]	4.015
dimethylamino	CN(C)CSCBr	CN(C)CS[CH]Br + [H]	4.015
amino	NCSCBr	NCS[CH]Br + [H]	4.029
benzyl	BrCSCCc1ccccc1	Br[CH]SCCc1ccccc1 + [H]	4.036
H	CSCBr	CS[CH]Br + [H]	4.041
carbamoyl	NC(=O)CSCBr	NC(=O)CS[CH]Br + [H]	4.048
cyclopropyl	BrCSCC1CC1	Br[CH]SCC1CC1 + [H]	4.063
hydroxymethyl	OCCSCBr	OCCS[CH]Br + [H]	4.066
hydroxy	OCSCBr	OCS[CH]Br + [H]	4.070
mercapto	SCSCBr	SCS[CH]Br + [H]	4.074
formyl	O=CCSCBr	O=CCS[CH]Br + [H]	4.089
4-(trifluoromethyl)phenyl	FC(F)(F)c1ccc(CSCBr)cc1	FC(F)(F)c1ccc(CS[CH]Br)cc1 + [H]	4.092
vinyl	C=CCSCBr	C=CCS[CH]Br + [H]	4.097
propynyl	CC#CCSCBr	CC#CCS[CH]Br + [H]	4.097
trifluoromethyl	FC(F)(F)CSCBr	FC(F)(F)CS[CH]Br + [H]	4.099
phenyl	BrCSCc1ccccc1	Br[CH]SCc1ccccc1 + [H]	4.100
bromo	BrCSCBr	Br[CH]SCBr + [H]	4.104
methylthio	CSCSCBr	CSCS[CH]Br + [H]	4.107
chloro	ClCSCBr	ClCS[CH]Br + [H]	4.109
methoxycarbonyl	COC(=O)CSCBr	COC(=O)CS[CH]Br + [H]	4.110
cyano	N#CCSCBr	N#CCS[CH]Br + [H]	4.112
phenoxy	BrCSCOc1ccccc1	Br[CH]SCOc1ccccc1 + [H]	4.114
ethynyl	C#CCSCBr	C#CCS[CH]Br + [H]	4.115
fluoro	FCSCBr	FCS[CH]Br + [H]	4.116
acetyl	CC(=O)CSCBr	CC(=O)CS[CH]Br + [H]	4.119
carboxy	O=C(O)CSCBr	O=C(O)CS[CH]Br + [H]	4.122
acetamido	CC(=O)NCSCBr	CC(=O)NCS[CH]Br + [H]	4.124
acetoxy	CC(=O)OCSCBr	CC(=O)OCS[CH]Br + [H]	4.138
nitro	O=[N+]([O-])CSCBr	O=[N+]([O-])CS[CH]Br + [H]	4.139
methoxy	COCSCBr	COCS[CH]Br + [H]	4.139
methylsulfonyl	CS(=O)(=O)CSCBr	CS(=O)(=O)CS[CH]Br + [H]	4.176

substituent	molecule	product	bond dissociation enthalpy (eV)
dimethylamino	CN(C)c1cccc(C(=O)CC(F)(F)F)c1	CN(C)c1c[c]cc(C(=O)CC(F)(F)F)c1 + [H]	4.883
tert-butyl	CC(C)(C)c1cccc(C(=O)CC(F)(F)F)c1	CC(C)(C)c1c[c]cc(C(=O)CC(F)(F)F)c1 + [H]	4.892
aminomethyl	NCc1cccc(C(=O)CC(F)(F)F)c1	NCc1c[c]cc(C(=O)CC(F)(F)F)c1 + [H]	4.893
amino	Nc1cccc(C(=O)CC(F)(F)F)c1	Nc1c[c]cc(C(=O)CC(F)(F)F)c1 + [H]	4.896
isopropyl	CC(C)c1cccc(C(=O)CC(F)(F)F)c1	CC(C)c1c[c]cc(C(=O)CC(F)(F)F)c1 + [H]	4.897
hydroxymethyl	O=C(CC(F)(F)F)c1cccc(CO)c1	O=C(CC(F)(F)F)c1c[c]cc(CO)c1 + [H]	4.897
cyclopropyl	O=C(CC(F)(F)F)c1cccc(C2CC2)c1	O=C(CC(F)(F)F)c1c[c]cc(C2CC2)c1 + [H]	4.899
methyl	Cc1cccc(C(=O)CC(F)(F)F)c1	Cc1c[c]cc(C(=O)CC(F)(F)F)c1 + [H]	4.899
H	O=C(CC(F)(F)F)c1ccccc1	O=C(CC(F)(F)F)c1c[c]ccc1 + [H]	4.900
acetamido	CC(=O)Nc1cccc(C(=O)CC(F)(F)F)c1	CC(=O)Nc1c[c]cc(C(=O)CC(F)(F)F)c1 + [H]	4.901
ethyl	CCc1cccc(C(=O)CC(F)(F)F)c1	CCc1c[c]cc(C(=O)CC(F)(F)F)c1 + [H]	4.902
methylthio	CSc1cccc(C(=O)CC(F)(F)F)c1	CSc1c[c]cc(C(=O)CC(F)(F)F)c1 + [H]	4.903
vinyl	C=Cc1cccc(C(=O)CC(F)(F)F)c1	C=Cc1c[c]cc(C(=O)CC(F)(F)F)c1 + [H]	4.903
methoxy	COc1cccc(C(=O)CC(F)(F)F)c1	COc1c[c]cc(C(=O)CC(F)(F)F)c1 + [H]	4.905
bromo	O=C(CC(F)(F)F)c1cccc(Br)c1	O=C(CC(F)(F)F)c1c[c]cc(Br)c1 + [H]	4.905
mercapto	O=C(CC(F)(F)F)c1cccc(S)c1	O=C(CC(F)(F)F)c1c[c]cc(S)c1 + [H]	4.908
acetyl	CC(=O)c1cccc(C(=O)CC(F)(F)F)c1	CC(=O)c1c[c]cc(C(=O)CC(F)(F)F)c1 + [H]	4.909
chloro	O=C(CC(F)(F)F)c1cccc(Cl)c1	O=C(CC(F)(F)F)c1c[c]cc(Cl)c1 + [H]	4.909
hydroxy	O=C(CC(F)(F)F)c1cccc(O)c1	O=C(CC(F)(F)F)c1c[c]cc(O)c1 + [H]	4.909
carbamoyl	NC(=O)c1cccc(C(=O)CC(F)(F)F)c1	NC(=O)c1c[c]cc(C(=O)CC(F)(F)F)c1 + [H]	4.910
acetoxy	CC(=O)Oc1cccc(C(=O)CC(F)(F)F)c1	CC(=O)Oc1c[c]cc(C(=O)CC(F)(F)F)c1 + [H]	4.910
ethynyl	C#Cc1cccc(C(=O)CC(F)(F)F)c1	C#Cc1c[c]cc(C(=O)CC(F)(F)F)c1 + [H]	4.910
methoxycarbonyl	COC(=O)c1cccc(C(=O)CC(F)(F)F)c1	COC(=O)c1c[c]cc(C(=O)CC(F)(F)F)c1 + [H]	4.912
carboxy	O=C(O)c1cccc(C(=O)CC(F)(F)F)c1	O=C(O)c1c[c]cc(C(=O)CC(F)(F)F)c1 + [H]	4.917
formyl	O=Cc1cccc(C(=O)CC(F)(F)F)c1	O=Cc1c[c]cc(C(=O)CC(F)(F)F)c1 + [H]	4.918
fluoro	O=C(CC(F)(F)F)c1cccc(F)c1	O=C(CC(F)(F)F)c1c[c]cc(F)c1 + [H]	4.920
methylsulfonyl	CS(=O)(=O)c1cccc(C(=O)CC(F)(F)F)c1	CS(=O)(=O)c1c[c]cc(C(=O)CC(F)(F)F)c1 + [H]	4.922
cyano	N#Cc1cccc(C(=O)CC(F)(F)F)c1	N#Cc1c[c]cc(C(=O)CC(F)(F)F)c1 + [H]	4.931
trifluoromethyl	O=C(CC(F)(F)F)c1cccc(C(F)(F)F)c1	O=C(CC(F)(F)F)c1c[c]cc(C(F)(F)F)c1 + [H]	4.935
nitro	O=C(CC(F)(F)F)c1cccc([N+](=O)[O-])c1	O=C(CC(F)(F)F)c1c[c]cc([N+](=O)[O-])c1 + [H]	4.943